## Bond dissociation enthalpy by substituent, computed (gas phase, 298.15 K, ±0.5 kcal/mol)

substituent: molecule; product; bond dissociation enthalpy (kcal/mol)
hydroxy: CC(=O)c1c[nH]c(O)n1; CC(=O)C1=C[N]C(O)=N1 + [H]; 88.6
dimethylamino: CC(=O)c1c[nH]c(N(C)C)n1; CC(=O)C1=C[N]C(N(C)C)=N1 + [H]; 77.0
mercapto: CC(=O)c1c[nH]c(S)n1; CC(=O)C1=C[N]C(S)=N1 + [H]; 88.3
trifluoromethyl: CC(=O)c1c[nH]c(C(F)(F)F)n1; CC(=O)C1=C[N]C(C(F)(F)F)=N1 + [H]; 100.2
ethyl: CCc1nc(C(C)=O)c[nH]1; CCC1=NC(C(C)=O)=C[N]1 + [H]; 94.7
cyano: CC(=O)c1c[nH]c(C#N)n1; CC(=O)C1=C[N]C(C#N)=N1 + [H]; 98.1
H: CC(=O)c1c[nH]cn1; CC(=O)C1=C[N]C=N1 + [H]; 97.9
carboxy: CC(=O)c1c[nH]c(C(=O)O)n1; CC(=O)C1=C[N]C(C(=O)O)=N1 + [H]; 104.9
isopropyl: CC(=O)c1c[nH]c(C(C)C)n1; CC(=O)C1=C[N]C(C(C)C)=N1 + [H]; 94.8
methoxycarbonyl: COC(=O)c1nc(C(C)=O)c[nH]1; COC(=O)C1=NC(C(C)=O)=C[N]1 + [H]; 103.4
bromo: CC(=O)c1c[nH]c(Br)n1; CC(=O)C1=C[N]C(Br)=N1 + [H]; 94.4
acetoxy: CC(=O)Oc1nc(C(C)=O)c[nH]1; CC(=O)OC1=NC(C(C)=O)=C[N]1 + [H]; 95.1
tert-butyl: CC(=O)c1c[nH]c(C(C)(C)C)n1; CC(=O)C1=C[N]C(C(C)(C)C)=N1 + [H]; 94.6
methyl: CC(=O)c1c[nH]c(C)n1; CC(=O)C1=C[N]C(C)=N1 + [H]; 94.8
amino: CC(=O)c1c[nH]c(N)n1; CC(=O)C1=C[N]C(N)=N1 + [H]; 81.2
aminomethyl: CC(=O)c1c[nH]c(CN)n1; CC(=O)C1=C[N]C(CN)=N1 + [H]; 97.2
fluoro: CC(=O)c1c[nH]c(F)n1; CC(=O)C1=C[N]C(F)=N1 + [H]; 91.5
methylsulfonyl: CC(=O)c1c[nH]c(S(C)(=O)=O)n1; CC(=O)C1=C[N]C(S(C)(=O)=O)=N1 + [H]; 102.7
acetamido: CC(=O)Nc1nc(C(C)=O)c[nH]1; CC(=O)NC1=NC(C(C)=O)=C[N]1 + [H]; 91.3
methoxy: COc1nc(C(C)=O)c[nH]1; COC1=NC(C(C)=O)=C[N]1 + [H]; 88.6
formyl: CC(=O)c1c[nH]c(C=O)n1; CC(=O)C1=C[N]C(C=O)=N1 + [H]; 103.3
hydroxymethyl: CC(=O)c1c[nH]c(CO)n1; CC(=O)C1=C[N]C(CO)=N1 + [H]; 95.6
benzyl: CC(=O)c1c[nH]c(Cc2ccccc2)n1; CC(=O)C1=C[N]C(Cc2ccccc2)=N1 + [H]; 96.1
carbamoyl: CC(=O)c1c[nH]c(C(N)=O)n1; CC(=O)C1=C[N]C(C(N)=O)=N1 + [H]; 103.8
chloro: CC(=O)c1c[nH]c(Cl)n1; CC(=O)C1=C[N]C(Cl)=N1 + [H]; 93.8
cyclopropyl: CC(=O)c1c[nH]c(C2CC2)n1; CC(=O)C1=C[N]C(C2CC2)=N1 + [H]; 91.7
ethynyl: C#Cc1nc(C(C)=O)c[nH]1; C#CC1=NC(C(C)=O)=C[N]1 + [H]; 95.1
phenyl: CC(=O)c1c[nH]c(-c2ccccc2)n1; CC(=O)C1=C[N]C(c2ccccc2)=N1 + [H]; 90.1
nitro: CC(=O)c1c[nH]c([N+](=O)[O-])n1; CC(=O)C1=C[N]C([N+](=O)[O-])=N1 + [H]; 102.7
acetyl: CC(=O)c1c[nH]c(C(C)=O)n1; CC(=O)C1=C[N]C(C(C)=O)=N1 + [H]; 104.0
vinyl: C=Cc1nc(C(C)=O)c[nH]1; C=CC1=NC(C(C)=O)=C[N]1 + [H]; 90.8
methylthio: CSc1nc(C(C)=O)c[nH]1; CSC1=NC(C(C)=O)=C[N]1 + [H]; 87.7